Calculated positions (bohr) and forces (hartree/bohr, ±0.00018), distorted molecules. Atoms in the order of the SMILES, hydrogens last

CC(C)(C)C[C@H](F)C#N

Energy above the relaxed shape: 0.0122 hartree

| atom | x (bohr) | y (bohr) | z (bohr) | Fx (hartree/bohr) | Fy (hartree/bohr) | Fz (hartree/bohr) |
| --- | --- | --- | --- | --- | --- | --- |
| C1 | 3.546 | 0.166 | 1.447 | 0.0047 | 0.0272 | 0.0255 |
| C2 | 0.988 | 0.764 | 0.369 | -0.0390 | -0.0184 | 0.0030 |
| C3 | -0.489 | 2.515 | 2.176 | -0.0101 | -0.0039 | -0.0203 |
| C4 | 1.199 | 2.013 | -2.213 | 0.0211 | 0.0081 | -0.0024 |
| C5 | -0.431 | -1.835 | 0.147 | 0.0486 | 0.0048 | -0.0583 |
| C6 | -2.951 | -1.743 | -1.039 | -0.0320 | -0.0204 | -0.0105 |
| F7 | -4.677 | -0.785 | 0.656 | -0.0075 | 0.0062 | 0.0030 |
| C8 | -3.887 | -4.369 | -1.706 | 0.0059 | -0.0082 | -0.0032 |
| N9 | -4.424 | -6.436 | -2.261 | 0.0041 | 0.0232 | 0.0063 |
| H10 | 3.400 | -0.694 | 3.337 | -0.0009 | 0.0005 | -0.0073 |
| H11 | 4.645 | -1.010 | 0.263 | 0.0100 | -0.0148 | -0.0137 |
| H12 | 4.612 | 1.947 | 1.714 | -0.0032 | -0.0074 | -0.0014 |
| H13 | -2.342 | 3.142 | 1.426 | 0.0118 | -0.0063 | 0.0002 |
| H14 | 0.628 | 4.166 | 2.442 | 0.0089 | 0.0158 | 0.0073 |
| H15 | -0.865 | 1.618 | 3.953 | 0.0012 | -0.0048 | 0.0109 |
| H16 | 2.365 | 3.737 | -1.928 | -0.0096 | -0.0066 | -0.0063 |
| H17 | 2.244 | 0.827 | -3.561 | -0.0018 | 0.0006 | 0.0042 |
| H18 | -0.575 | 2.534 | -3.131 | 0.0005 | 0.0009 | 0.0071 |
| H19 | 0.768 | -3.055 | -1.216 | -0.0153 | 0.0164 | 0.0208 |
| H20 | -0.507 | -2.850 | 1.842 | -0.0026 | -0.0117 | 0.0293 |
| H21 | -3.098 | -0.624 | -2.780 | 0.0052 | -0.0012 | 0.0060 |

COC/C=C\N(C)CC#N

Energy above the relaxed shape: 0.0346 hartree

| atom | x (bohr) | y (bohr) | z (bohr) | Fx (hartree/bohr) | Fy (hartree/bohr) | Fz (hartree/bohr) |
| --- | --- | --- | --- | --- | --- | --- |
| C1 | -4.181 | 1.304 | -3.721 | -0.0410 | -0.0176 | 0.0443 |
| O2 | -2.020 | 2.433 | -2.707 | 0.0057 | 0.0057 | 0.0225 |
| C3 | -2.133 | 2.721 | 0.042 | 0.0203 | 0.0028 | 0.0148 |
| C4 | -2.206 | 0.209 | 1.603 | -0.0408 | 0.0296 | -0.0180 |
| C5 | -0.632 | -1.744 | 1.718 | 0.0210 | 0.0406 | -0.0203 |
| N6 | 1.681 | -2.047 | 0.629 | 0.0244 | 0.0201 | -0.0364 |
| C7 | 3.516 | -3.618 | 1.838 | -0.0646 | 0.0049 | 0.0854 |
| C8 | 2.842 | 0.071 | -0.721 | 0.0208 | -0.0237 | -0.0175 |
| C9 | 4.028 | 1.951 | 0.839 | 0.0332 | 0.0558 | 0.0760 |
| N10 | 4.951 | 3.342 | 2.356 | -0.0282 | -0.0423 | -0.0507 |
| H11 | -4.544 | -0.660 | -2.847 | 0.0110 | 0.0232 | -0.0186 |
| H12 | -5.951 | 2.368 | -3.138 | 0.0181 | -0.0048 | -0.0083 |
| H13 | -4.107 | 1.262 | -5.737 | 0.0066 | -0.0023 | -0.0101 |
| H14 | -0.368 | 3.885 | 0.629 | -0.0313 | -0.0189 | -0.0155 |
| H15 | -3.834 | 3.864 | 0.595 | 0.0139 | -0.0106 | -0.0085 |
| H16 | -4.065 | -0.172 | 2.495 | 0.0156 | 0.0050 | -0.0043 |
| H17 | -1.156 | -3.186 | 2.862 | -0.0137 | -0.0467 | 0.0312 |
| H18 | 2.423 | -5.255 | 2.587 | 0.0128 | 0.0065 | -0.0052 |
| H19 | 4.953 | -4.248 | 0.780 | 0.0488 | -0.0188 | -0.0494 |
| H20 | 4.304 | -2.668 | 3.553 | -0.0007 | -0.0045 | -0.0107 |
| H21 | 4.428 | -0.600 | -1.931 | -0.0116 | -0.0063 | 0.0074 |
| H22 | 1.643 | 1.017 | -2.024 | -0.0202 | 0.0025 | -0.0078 |

C#CC/N=C/C=C\O

Energy above the relaxed shape: 0.0135 hartree

| atom | x (bohr) | y (bohr) | z (bohr) | Fx (hartree/bohr) | Fy (hartree/bohr) | Fz (hartree/bohr) |
| --- | --- | --- | --- | --- | --- | --- |
| C1 | -5.791 | 3.020 | 0.232 | 0.0001 | -0.0002 | 0.0000 |
| C2 | -4.544 | 1.128 | 0.025 | -0.0001 | 0.0020 | -0.0013 |
| C3 | -3.022 | -1.166 | -0.246 | 0.0392 | 0.0810 | -0.0757 |
| N4 | -0.382 | -0.680 | 0.346 | 0.0020 | 0.0006 | -0.0013 |
| C5 | 1.239 | -1.035 | -1.430 | 0.0005 | 0.0005 | 0.0011 |
| C6 | 3.900 | -0.609 | -1.039 | 0.0001 | -0.0003 | -0.0005 |
| C7 | 4.807 | 0.209 | 1.207 | -0.0004 | 0.0000 | 0.0001 |
| O8 | 3.399 | 0.688 | 3.223 | -0.0008 | -0.0001 | 0.0000 |
| H9 | -6.887 | 4.689 | 0.416 | -0.0002 | 0.0002 | 0.0002 |
| H10 | -3.240 | -1.907 | -2.167 | 0.0006 | 0.0014 | -0.0010 |
| H11 | -3.645 | -2.422 | 0.902 | -0.0420 | -0.0856 | 0.0787 |
| H12 | 0.624 | -1.672 | -3.296 | -0.0001 | 0.0001 | -0.0002 |
| H13 | 5.200 | -0.941 | -2.571 | 0.0000 | 0.0000 | 0.0001 |
| H14 | 6.801 | 0.538 | 1.511 | 0.0004 | 0.0000 | 0.0000 |
| H15 | 1.623 | 0.334 | 2.727 | 0.0007 | 0.0001 | 0.0001 |

FC[C@H]1CCC=C1Br

Energy above the relaxed shape: 0.0148 hartree

| atom | x (bohr) | y (bohr) | z (bohr) | Fx (hartree/bohr) | Fy (hartree/bohr) | Fz (hartree/bohr) |
| --- | --- | --- | --- | --- | --- | --- |
| F1 | -2.658 | 3.435 | -2.988 | 0.0025 | 0.0037 | 0.0071 |
| C2 | -2.014 | 2.727 | -0.507 | -0.0019 | -0.0257 | -0.0326 |
| C3 | -1.605 | -0.173 | -0.561 | 0.0066 | 0.0337 | 0.0461 |
| C4 | 0.711 | -0.965 | -1.917 | 0.0304 | 0.0213 | -0.0831 |
| C5 | 2.958 | -1.109 | -0.139 | -0.0114 | -0.0254 | 0.0337 |
| C6 | 1.588 | -1.439 | 2.405 | 0.0295 | -0.0012 | -0.0141 |
| C7 | -0.794 | -0.889 | 2.121 | -0.0455 | -0.0026 | -0.0023 |
| Br8 | -3.266 | -1.010 | 4.704 | 0.0020 | 0.0009 | -0.0001 |
| H9 | -0.340 | 3.745 | 0.026 | 0.0088 | 0.0034 | 0.0023 |
| H10 | -3.573 | 3.216 | 0.660 | -0.0120 | 0.0046 | 0.0120 |
| H11 | -3.347 | -1.037 | -1.140 | -0.0053 | -0.0065 | -0.0035 |
| H12 | 0.383 | -2.769 | -2.875 | 0.0025 | 0.0000 | 0.0060 |
| H13 | 1.211 | 0.408 | -3.608 | -0.0135 | -0.0248 | 0.0319 |
| H14 | 4.220 | -2.733 | -0.436 | -0.0044 | 0.0066 | -0.0056 |
| H15 | 4.088 | 0.558 | 0.003 | 0.0078 | 0.0129 | -0.0060 |
| H16 | 2.486 | -1.989 | 4.124 | 0.0039 | -0.0008 | 0.0082 |